Isomers, calculated (isolated molecules, 298.15 K):

C13H13NO3 (±0.7 kcal/mol):

| isomer | relative enthalpy (kcal/mol) |
| --- | --- |
| O=[N+]([O-])c1ccc([C@@H]2CCC=C2[C@@H]2CO2)cc1 | 87.1 |
| CO[C@H]1C=C[C@@H](c2ccc([N+](=O)[O-])cc2)C=C1 | 83.5 |
| COC[C@@H](O)/C=C/C(=O)c1ccc(C#N)cc1 | 24.5 |
| CC#CCC(=O)OC(=O)Cc1ccc(N)cc1 | 13.1 |
| CC(=O)O[C@@H](Cc1ccco1)c1ccncc1 | 0.0 |

C11H15N3Si (±0.7 kcal/mol):

| isomer | relative enthalpy (kcal/mol) |
| --- | --- |
| C[Si](C)(C)c1cc2ccnnc2cc1N | 30.1 |
| CC[Si](C)(C)c1cc2cncnc2cn1 | 20.4 |
| C[Si](C)(C)c1cnc(N)c2ncccc12 | 0.0 |

C12H18N2O2 (±0.3 kcal/mol):

| isomer | relative enthalpy (kcal/mol) |
| --- | --- |
| N#C[C@@H]1CCCOC[C@@H]1C(=O)NC1CCC1 | 0.0 |
| N#C[C@@H]1CCCOC[C@H]1C(=O)NC1CCC1 | 0.0 |

C6H14OS (±0.4 kcal/mol):

| isomer | relative enthalpy (kcal/mol) |
| --- | --- |
| COCC[C@@H](C)SC | 9.2 |
| CS[C@@H](C)CCCO | 0.0 |

C14H19FN6OS (±0.3 kcal/mol):

| isomer | relative enthalpy (kcal/mol) |
| --- | --- |
| CN(C)[C@@]12CCN[C@H]1NCN2[C@H](F)Sc1ccnc2ncoc12 | 22.5 |
| CN(C)[C@@]12CCN[C@H]1NCN2[C@@H](F)Sc1ccnc2ncoc12 | 20.3 |
| CN(C)[C@@]12CCN[C@@H]1NCN2[C@H](F)Sc1ccnc2ncoc12 | 3.2 |
| CN(C)[C@@]12CCN[C@@H]1NCN2[C@@H](F)Sc1ccnc2ncoc12 | 0.0 |

C16H22N2O (±0.3 kcal/mol):

| isomer | relative enthalpy (kcal/mol) |
| --- | --- |
| c1cc2c(cc1CC[C@@H]1CO[C@H]3C[C@@H]13)NCCCN2 | 0.4 |
| c1cc2c(cc1CC[C@@H]1CO[C@@H]3C[C@H]13)NCCCN2 | 0.0 |